Computed conformers of FC(F)(F)C[C@H](Cl)c1cccs1 (isolated molecules, atoms numbered as in the SMILES, hydrogens last, from a machine-learned potential, ±0.004 eV):

conformer: shape | relative energy (eV)
- 1: F1-C2-C5-C6 55°; C2-C5-C6-Cl7 -168°; C5-C6-C8-C9 -124° | 0.000
- 2: F1-C2-C5-C6 72°; C2-C5-C6-Cl7 -70°; C5-C6-C8-C9 -125° | 0.032
- 3: F1-C2-C5-C6 -68°; C2-C5-C6-Cl7 -170°; C5-C6-C8-C9 56° | 0.034
- 4: F1-C2-C5-C6 -172°; C2-C5-C6-Cl7 -74°; C5-C6-C8-C9 66° | 0.063
- 5: F1-C2-C5-C6 73°; C2-C5-C6-Cl7 77°; C5-C6-C8-C9 97° | 0.129